**Bond dissociation enthalpies (computed, isolated molecules, 298.15 K, some bonds left out, machine-learned potential, ±2 kJ/mol)**

CCCC=CCN(C)C:

bond: radicals formed | bond dissociation enthalpy (kJ/mol)
- C-C: methyl radical ([CH3]) + [CH2]CC=CCN(C)C | 376.2
- C-C: ethyl radical ([CH2]C) + [CH2]C=CCN(C)C | 311.0
- C-C: [CH2]CC + [CH]=CCN(C)C | 423.3
- C-C: [CH]=CCCC + [CH2]N(C)C | 389.9
- C-N: [CH2]C=CCCC + C[N]C | 273.2
- C-N: CCCC=CC[N]C + methyl radical ([CH3]) | 333.1
- C-H: [CH2]CCC=CCN(C)C + hydrogen atom ([H]) | 423.8
- C-H: C[CH]CC=CCN(C)C + hydrogen atom ([H]) | 414.0
- C-H: CC[CH]C=CCN(C)C + hydrogen atom ([H]) | 357.7
- C-H: CCC[C]=CCN(C)C + hydrogen atom ([H]) | 452.9
- C-H: CCCC=[C]CN(C)C + hydrogen atom ([H]) | 457.7
- C-H: CCCC=C[CH]N(C)C + hydrogen atom ([H]) | 337.7
- C-H: [CH2]N(C)CC=CCCC + hydrogen atom ([H]) | 387.2

CCCC=CCN=[N+]=[N-]:

- C-C: methyl radical ([CH3]) + [CH2]CC=CCN=[N+]=[N-] | 377.3
- C-C: ethyl radical ([CH2]C) + [CH2]C=CCN=[N+]=[N-] | 314.0
- C-C: [CH2]CC + [CH]=CCN=[N+]=[N-] | 426.9
- C-C: [CH]=CCCC + [CH2]N=[N+]=[N-] | 391.3
- C-N: [CH2]C=CCCC + [N]=[N+]=[N-] | 244.0
- C-H: [CH2]CCC=CCN=[N+]=[N-] + hydrogen atom ([H]) | 424.4
- C-H: C[CH]CC=CCN=[N+]=[N-] + hydrogen atom ([H]) | 413.7
- C-H: CC[CH]C=CCN=[N+]=[N-] + hydrogen atom ([H]) | 360.1
- C-H: CCC[C]=CCN=[N+]=[N-] + hydrogen atom ([H]) | 453.0
- C-H: CCCC=[C]CN=[N+]=[N-] + hydrogen atom ([H]) | 461.3
- C-H: CCCC=C[CH]N=[N+]=[N-] + hydrogen atom ([H]) | 335.1

CCCC=CCOC:

- C-C: methyl radical ([CH3]) + [CH2]CC=CCOC | 375.9
- C-C: ethyl radical ([CH2]C) + [CH2]C=CCOC | 311.4
- C-C: [CH2]CC + [CH]=CCOC | 423.1
- C-C: [CH]=CCCC + [CH2]OC | 407.4
- C-O: [CH2]C=CCCC + methoxy radical (C[O]) | 295.2
- C-O: CCCC=CC[O] + methyl radical ([CH3]) | 350.7
- C-H: [CH2]CCC=CCOC + hydrogen atom ([H]) | 424.8
- C-H: C[CH]CC=CCOC + hydrogen atom ([H]) | 414.0
- C-H: CC[CH]C=CCOC + hydrogen atom ([H]) | 358.3
- C-H: CCC[C]=CCOC + hydrogen atom ([H]) | 452.4
- C-H: CCCC=[C]COC + hydrogen atom ([H]) | 458.7
- C-H: CCCC=C[CH]OC + hydrogen atom ([H]) | 339.5
- C-H: [CH2]OCC=CCCC + hydrogen atom ([H]) | 401.8

CCCC=CCOOC:

- C-C: methyl radical ([CH3]) + [CH2]CC=CCOOC | 378.6
- C-C: ethyl radical ([CH2]C) + [CH2]C=CCOOC | 312.1
- C-C: [CH2]CC + [CH]=CCOOC | 426.9
- C-O: [CH2]C=CCCC + CO[O] | 227.6
- O-O: CCCC=CC[O] + methoxy radical (C[O]) | 164.3
- C-O: CCCC=CCO[O] + methyl radical ([CH3]) | 281.1
- C-H: [CH2]CCC=CCOOC + hydrogen atom ([H]) | 425.6
- C-H: C[CH]CC=CCOOC + hydrogen atom ([H]) | 414.4
- C-H: CC[CH]C=CCOOC + hydrogen atom ([H]) | 358.5
- C-H: CCC[C]=CCOOC + hydrogen atom ([H]) | 453.8
- C-H: CCCC=[C]COOC + hydrogen atom ([H]) | 459.7